Bonds broken and formed, computed (gas phase, 298.15 K, bond dissociation enthalpies in kJ/mol, ±2 kJ/mol):

O=C(O)CCOCOCO + water (O) → OCOCO + O=C(O)CCO: ΔH 16.9 kJ/mol
  broken: C-O in O=C(O)CCOCOCO 382.7, O-H in water (O) 496.4
  formed: C-O in OCOCO 411.6, O-H in O=C(O)CCO 450.6

O=C(O)CCOCOCOc1ccccc1 + hydrogen chloride (Cl) → O=C(O)Cl + CCOCOCOc1ccccc1: ΔH 45.7 kJ/mol
  broken: C-C in O=C(O)CCOCOCOc1ccccc1 392.1, Cl-H in hydrogen chloride (Cl) 431.1
  formed: C-Cl in O=C(O)Cl 352.0, C-H in CCOCOCOc1ccccc1 425.5

OCCCOCOCC1CCC1 + hydrogen ([H][H]) → water (O) + CCCOCOCC1CCC1: ΔH -87.4 kJ/mol
  broken: O-C in OCCCOCOCC1CCC1 404.3, H-H in hydrogen ([H][H]) 435.4
  formed: O-H in water (O) 496.4, C-H in CCCOCOCC1CCC1 430.7

[SiH3]COCOCc1ccc(Cl)cc1 + ammonia (N) → NCOCc1ccc(Cl)cc1 + OC[SiH3]: ΔH 18.7 kJ/mol
  broken: C-O in [SiH3]COCOCc1ccc(Cl)cc1 345.9, N-H in ammonia (N) 448.6
  formed: C-N in NCOCc1ccc(Cl)cc1 369.6, O-H in OC[SiH3] 406.2

c1ccc(CCOCOCc2cccs2)cc1 + hydrogen ([H][H]) → thiophene (c1ccsc1) + COCOCCc1ccccc1: ΔH -27.5 kJ/mol
  broken: C-C in c1ccc(CCOCOCc2cccs2)cc1 439.7, H-H in hydrogen ([H][H]) 435.4
  formed: C-H in thiophene (c1ccsc1) 493.2, C-H in COCOCCc1ccccc1 409.4

BrCOCBr + methane (C) → CC(Br)OCBr + hydrogen ([H][H]): ΔH 29.1 kJ/mol
  broken: C-H in BrCOCBr 412.7, C-H in methane (C) 438.0
  formed: C-C in CC(Br)OCBr 386.2, H-H in hydrogen ([H][H]) 435.4